# Computed bonds broken and formed (gas phase, 298.15 K, bond dissociation enthalpies in kJ/mol, machine-learned potential, ±1.9 kJ/mol)

CCC(N)CC=O + Cl → CCCl + NCCC=O: ΔH 34.6 kJ/mol
  broken: C-C in CCC(N)CC=O 342.5, Cl-H in Cl 431.1
  formed: C-Cl in CCCl 354.2, C-H in NCCC=O 384.8